# Calculated vibrations (isolated molecules, harmonic)

## OB(O)[C@H](O/N=C/c1ncncc1OC(F)(F)F)C(F)(F)F, C8H6BF6N3O4

Vibrational wavenumbers, cm⁻¹: 9, 18, 28, 39, 46, 55, 62, 98, 106, 132, 157, 165, 189, 203, 255, 286, 318, 324, 340, 356, 386, 425, 459, 481, 485, 526, 537, 550, 562, 583, 598, 607, 627, 640, 653, 679, 719, 736, 787, 830, 860, 900, 920, 932, 948, 956, 983, 998, 1018, 1051, 1109, 1148, 1151, 1186, 1203, 1225, 1226, 1252, 1258, 1296, 1299, 1317, 1338, 1374, 1379, 1404, 1446, 1484, 1499, 1590, 1618, 1663, 3081, 3171, 3204, 3217, 3840, 3855
Zero-point energy: 4.616 eV
Entropy at 298.15 K (vibrations below 60 cm^-1 counted as 60): 623.2 J/(mol K)
Rotational constants (GHz): 0.486, 0.114, 0.105

## OB(O)[C@H](Sc1cc[nH]c1)c1ncnnc1Cl, C8H8BClN4O2S

Vibrational wavenumbers, cm⁻¹: 17, 46, 58, 70, 78, 104, 122, 147, 161, 233, 281, 292, 304, 342, 395, 435, 453, 481, 507, 523, 534, 566, 624, 642, 645, 655, 713, 721, 765, 772, 810, 819, 850, 872, 898, 927, 942, 964, 1030, 1039, 1062, 1094, 1108, 1134, 1153, 1157, 1194, 1229, 1235, 1269, 1285, 1340, 1393, 1396, 1434, 1463, 1468, 1518, 1544, 1568, 1574, 3102, 3211, 3248, 3274, 3277, 3645, 3685, 3856
Zero-point energy: 4.696 eV
Entropy at 298.15 K (vibrations below 60 cm^-1 counted as 60): 529.8 J/(mol K)
Rotational constants (GHz): 0.474, 0.383, 0.302

## OB(O)[C@H](c1cncc(S)c1)c1nnon1, C7H7BN4O3S

Vibrational wavenumbers, cm⁻¹: 11, 32, 59, 65, 92, 124, 129, 179, 195, 217, 294, 316, 329, 359, 430, 448, 499, 503, 568, 595, 656, 662, 682, 689, 712, 725, 757, 808, 865, 907, 916, 928, 946, 957, 960, 1031, 1040, 1044, 1088, 1105, 1140, 1160, 1187, 1213, 1249, 1266, 1335, 1360, 1381, 1458, 1464, 1468, 1480, 1589, 1602, 1627, 2714, 3067, 3160, 3165, 3179, 3779, 3856
Zero-point energy: 4.204 eV
Entropy at 298.15 K (vibrations below 60 cm^-1 counted as 60): 511.7 J/(mol K)
Rotational constants (GHz): 0.761, 0.289, 0.249

## OB(O)[C@]1(Br)C[C@H](OC(F)(F)F)[C@@H]1F, C5H6BBrF4O3

Vibrational wavenumbers, cm⁻¹: 31, 42, 56, 73, 120, 147, 155, 180, 185, 219, 274, 360, 375, 438, 476, 487, 526, 552, 581, 605, 621, 636, 655, 691, 744, 813, 849, 936, 974, 994, 1022, 1030, 1052, 1063, 1140, 1179, 1194, 1199, 1232, 1252, 1270, 1298, 1316, 1382, 1401, 1412, 1462, 1484, 3091, 3102, 3134, 3177, 3855, 3862
Zero-point energy: 3.496 eV
Entropy at 298.15 K (vibrations below 60 cm^-1 counted as 60): 498.7 J/(mol K)
Rotational constants (GHz): 0.969, 0.288, 0.279